**Geometry and vibrations (calculated, gas phase, Å, at the energy minimum)**

**O=C(CCCO)/N=C\c1ccc([N+](=O)[O-])cc1, C11H12N2O4**

29
O=C(CCCO)/N=C\c1ccc([N+](=O)[O-])cc1 C11H12N2O4
O 2.0507 -1.8634 0.3894
C 2.1721 -0.6890 0.1092
C 2.4069 0.4131 1.1209
C 2.4719 -0.0813 2.5599
C 1.1062 -0.2790 3.1961
O 0.2444 -1.0985 2.4221
N 2.2708 -0.2617 -1.2094
C 1.3322 0.0655 -1.9993
C -0.1254 0.1289 -1.7748
C -0.9052 0.5189 -2.8682
C -2.2845 0.6169 -2.7640
C -2.8677 0.3191 -1.5434
N -4.3299 0.4176 -1.4180
O -4.9556 0.7918 -2.3988
O -4.8250 0.1202 -0.3423
C -2.1260 -0.0677 -0.4377
C -0.7473 -0.1636 -0.5567
H 1.6165 1.1586 0.9906
H 3.3364 0.9049 0.8311
H 3.0234 0.6401 3.1645
H 3.0317 -1.0176 2.5891
H 1.2277 -0.6936 4.2003
H 0.5980 0.6813 3.2935
H 0.7774 -1.8085 2.0470
H 1.6382 0.3510 -3.0044
H -0.4243 0.7466 -3.8101
H -2.9017 0.9146 -3.5963
H -2.6207 -0.2920 0.4939
H -0.1913 -0.4732 0.3158

Harmonic vibrations (cm^-1): 18, 40, 57, 66, 96, 101, 137, 169, 172, 199, 256, 283, 301, 328, 345, 418, 440, 470, 485, 511, 524, 560, 602, 633, 645, 699, 714, 761, 790, 835, 855, 867, 878, 883, 914, 949, 977, 995, 1020, 1028, 1037, 1102, 1120, 1132, 1133, 1145, 1199, 1212, 1223, 1250, 1300, 1328, 1353, 1374, 1385, 1387, 1404, 1417, 1450, 1459, 1469, 1483, 1528, 1536, 1589, 1646, 1654, 1728, 1741, 3024, 3034, 3050, 3074, 3089, 3099, 3104, 3187, 3215, 3237, 3238, 3764
Zero-point energy: 6.132 eV
Entropy at 298.15 K (vibrations below 60 cm^-1 counted as 60): 529.4 J/(mol K)
Rotational constants (GHz): 0.849, 0.250, 0.204

**C1CC[C@H]2NSC[C@H]2C1, C7H13NS**

22
C1CC[C@H]2NSC[C@H]2C1 C7H13NS
C 1.7724 -0.0520 0.5372
C 1.6515 0.4288 -0.9040
C 0.4183 1.3096 -1.0803
C -0.8610 0.6448 -0.5909
N -1.2815 -0.4469 -1.4744
S -2.5428 -1.2744 -0.6435
C -2.0036 -0.7826 1.0445
C -0.7406 0.0533 0.8282
C 0.5175 -0.8039 0.9631
H 2.6501 -0.6888 0.6545
H 1.9167 0.8122 1.1932
H 1.5976 -0.4365 -1.5714
H 2.5424 0.9849 -1.1979
H 0.2907 1.5992 -2.1236
H 0.5578 2.2286 -0.5053
H -1.6773 1.3713 -0.5968
H -0.5093 -1.0936 -1.5917
H -1.8041 -1.6608 1.6563
H -2.8060 -0.2056 1.4989
H -0.6994 0.8657 1.5586
H 0.6046 -1.1486 1.9950
H 0.4057 -1.7048 0.3502

Harmonic vibrations (cm^-1): 100, 177, 207, 295, 322, 360, 400, 470, 532, 606, 645, 705, 747, 780, 830, 861, 872, 912, 939, 952, 995, 1010, 1038, 1062, 1064, 1107, 1121, 1158, 1175, 1222, 1250, 1264, 1276, 1308, 1326, 1343, 1350, 1375, 1389, 1394, 1402, 1428, 1484, 1496, 1497, 1500, 1512, 3012, 3018, 3024, 3032, 3037, 3049, 3065, 3073, 3078, 3081, 3091, 3119, 3493
Zero-point energy: 5.358 eV
Entropy at 298.15 K (vibrations below 60 cm^-1 counted as 60): 365.8 J/(mol K)
Rotational constants (GHz): 2.652, 1.128, 0.943

**C1CC[C@H]2NSC[C@@H]2C1, C7H13NS**

22
C1CC[C@H]2NSC[C@@H]2C1 C7H13NS
C -0.4743 1.6907 -0.8091
C 0.8340 1.1688 -1.4009
C 1.5997 0.2827 -0.4164
C 0.6987 -0.8419 0.0505
N 1.3188 -1.7308 1.0309
S 0.0274 -2.7042 1.6481
C -1.3119 -1.5032 1.2631
C -0.5808 -0.2956 0.6887
C -1.3624 0.5553 -0.3002
H -1.0089 2.2825 -1.5530
H -0.2476 2.3616 0.0248
H 0.6131 0.5868 -2.3000
H 1.4610 2.0041 -1.7138
H 2.5008 -0.1210 -0.8780
H 1.9112 0.8764 0.4497
H 0.4182 -1.4651 -0.8065
H 1.6684 -1.1613 1.7966
H -1.9745 -1.9521 0.5241
H -1.8821 -1.2594 2.1566
H -0.2615 0.3429 1.5219
H -2.2669 0.9555 0.1611
H -1.6804 -0.0727 -1.1383

Harmonic vibrations (cm^-1): 113, 159, 222, 304, 323, 345, 393, 458, 481, 559, 585, 711, 737, 786, 844, 865, 876, 924, 940, 963, 978, 1054, 1068, 1081, 1087, 1125, 1136, 1160, 1181, 1217, 1251, 1255, 1283, 1316, 1323, 1343, 1372, 1379, 1385, 1387, 1395, 1426, 1490, 1493, 1496, 1499, 1508, 2993, 3009, 3018, 3023, 3024, 3030, 3061, 3075, 3081, 3086, 3091, 3121, 3462
Zero-point energy: 5.353 eV
Entropy at 298.15 K (vibrations below 60 cm^-1 counted as 60): 367.1 J/(mol K)
Rotational constants (GHz): 2.913, 1.028, 0.805

**C=C(C)CC(N)=S, C5H9NS**

16
C=C(C)CC(N)=S C5H9NS
C 0.6692 -0.8647 1.6066
C 0.3984 0.1242 0.7508
C -0.4696 1.2922 1.1085
C 0.9334 0.1142 -0.6559
C -0.1523 -0.1101 -1.6926
N -1.0107 -1.0902 -1.3770
S -0.2405 0.7451 -3.0933
H 1.3105 -1.6899 1.3267
H 0.2749 -0.8572 2.6135
H -0.8490 1.2101 2.1244
H -1.3146 1.3696 0.4221
H 0.0935 2.2222 1.0190
H 1.6675 -0.6856 -0.7731
H 1.4201 1.0568 -0.8954
H -1.7613 -1.3028 -2.0090
H -0.9695 -1.5340 -0.4753

Harmonic vibrations (cm^-1): 44, 81, 165, 189, 305, 368, 397, 423, 441, 493, 574, 641, 710, 827, 847, 924, 940, 988, 1009, 1048, 1071, 1190, 1271, 1318, 1348, 1419, 1422, 1450, 1472, 1490, 1501, 1635, 1703, 3033, 3051, 3095, 3122, 3132, 3140, 3230, 3564, 3708
Zero-point energy: 3.644 eV
Entropy at 298.15 K (vibrations below 60 cm^-1 counted as 60): 375.5 J/(mol K)
Rotational constants (GHz): 4.254, 1.237, 1.144

**CS(=O)(=O)COC(=O)/C=C\N, C5H9NO4S**

20
CS(=O)(=O)COC(=O)/C=C\N C5H9NO4S
C -1.7224 1.6788 0.2472
S -2.6598 0.3524 -0.4394
O -3.4625 0.8594 -1.5141
O -3.2605 -0.3736 0.6375
C -1.4390 -0.7006 -1.2272
O -0.5507 -1.2751 -0.2978
C 0.6620 -0.6633 -0.1673
O 0.9539 0.3338 -0.8080
C 1.4941 -1.3301 0.7952
C 2.7440 -0.8696 1.0708
N 3.3311 0.2008 0.5123
H -1.1832 2.1862 -0.5462
H -2.4565 2.3369 0.7069
H -1.0432 1.2868 0.9985
H -2.0269 -1.4979 -1.6763
H -0.9212 -0.1136 -1.9811
H 1.1152 -2.1996 1.3028
H 3.3433 -1.3932 1.8032
H 2.8217 0.7181 -0.1862
H 4.2604 0.4633 0.7694

Harmonic vibrations (cm^-1): 36, 49, 68, 121, 182, 210, 218, 230, 260, 286, 341, 364, 388, 454, 460, 518, 586, 692, 700, 735, 752, 800, 807, 919, 964, 971, 1015, 1017, 1070, 1117, 1159, 1180, 1235, 1282, 1331, 1345, 1362, 1387, 1441, 1452, 1463, 1482, 1592, 1683, 1731, 3065, 3090, 3167, 3170, 3186, 3194, 3253, 3560, 3747
Zero-point energy: 4.147 eV
Entropy at 298.15 K (vibrations below 60 cm^-1 counted as 60): 453.0 J/(mol K)
Rotational constants (GHz): 2.475, 0.477, 0.459